Reaction enthalpies from bond strengths, calculated (isolated molecules, 298.15 K, bond dissociation enthalpies in kJ/mol, machine-learned potential, ±2 kJ/mol)

NC(C(=O)NCF)c1ccncc1 + OO (hydrogen peroxide) → NC(O)C(=O)NCF + Oc1ccncc1
Broken: C-C in NC(C(=O)NCF)c1ccncc1 353.2, O-O in OO (hydrogen peroxide) 209.5
Formed: C-O in NC(O)C(=O)NCF 354.1, C-O in Oc1ccncc1 470.1
ΔH = 562.7 - 824.2 = -261.5 kJ/mol

Cc1cccc(C=CCC(=O)O)c1 + F (hydrogen fluoride) → CF (fluoromethane) + O=C(O)CC=Cc1ccccc1
Broken: C-C in Cc1cccc(C=CCC(=O)O)c1 431.7, F-H in F (hydrogen fluoride) 570.3
Formed: C-F in CF (fluoromethane) 461.5, C-H in O=C(O)CC=Cc1ccccc1 471.2
ΔH = 1002.0 - 932.7 = 69.3 kJ/mol